Acidities, computed (gas phase, 298.15 K, ±2 kJ/mol)

**CC(C)C(N)C(=O)OCC#N**

ion formed	atom	deprotonation enthalpy (kJ/mol)
CC(C)[C-](N)C(=O)OCC#N	C	1500
CC(C)C(N)C(=O)O[CH-]C#N	C	1515
CC(C)C([NH-])C(=O)OCC#N	N	1572

**O=C(Cc1ccco1)N=CC(F)F**

ion formed	atom	deprotonation enthalpy (kJ/mol)
O=C([CH-]c1ccco1)N=CC(F)F	C	1402

**C#Cc1ccc2c(C=C)c[nH]c2c1**

ion formed	atom	deprotonation enthalpy (kJ/mol)
C#Cc1ccc2c(C=C)c[n-]c2c1	N	1416
[C-]#Cc1ccc2c(C=C)c[nH]c2c1	C	1554

**COC(=O)CN(C)C(=O)CC#N**

ion formed	atom	deprotonation enthalpy (kJ/mol)
COC(=O)CN(C)C(=O)[CH-]C#N	C	1437
COC(=O)[CH-]N(C)C(=O)CC#N	C	1447

**NC(=O)N1CCOC([N+](=O)[O-])C1**

ion formed	atom	deprotonation enthalpy (kJ/mol)
NC(=O)N1CCO[C-]([N+](=O)[O-])C1	C	1434
[NH-]C(=O)N1CCOC([N+](=O)[O-])C1	N	1456

**C#CCC(C=C)OCC=C**

ion formed	atom	deprotonation enthalpy (kJ/mol)
[C-]#CCC(C=C)OCC=C	C	1578

**CC(=O)Sc1cccc(Cl)c1**

ion formed	atom	deprotonation enthalpy (kJ/mol)
[CH2-]C(=O)Sc1cccc(Cl)c1	C	1472